# Enthalpies of homolysis, computed (gas phase, 298.15 K, from a machine-learned potential, ±0.5 kcal/mol)

## CC1CC(=O)N(C)C1

bond	radicals formed	enthalpy of homolysis (kcal/mol)
C-C	methyl radical, [CH3] + CN1C[CH]CC1=O	88.0
C-H	CC1[CH]N(C)C(=O)C1 + hydrogen atom, [H]	92.5
C-H	[CH2]N1CC(C)CC1=O + hydrogen atom, [H]	93.0
C-N	CC1C[N]C(=O)C1 + methyl radical, [CH3]	93.9
C-H	CC1[CH]C(=O)N(C)C1 + hydrogen atom, [H]	95.6
C-H	C[C]1CC(=O)N(C)C1 + hydrogen atom, [H]	96.1
C-H	[CH2]C1CC(=O)N(C)C1 + hydrogen atom, [H]	101.7

## COC1CCCCC1C(C)C

bond	radicals formed	enthalpy of homolysis (kcal/mol)
C-O	methyl radical, [CH3] + CC(C)C1CCCCC1[O]	82.8
C-C	COC1[CH]CCCC1 + isopropyl radical, C[CH]C	85.7
C-O	methoxy radical, C[O] + CC(C)C1[CH]CCCC1	86.0
C-C	C[CH]C1CCCCC1OC + methyl radical, [CH3]	87.3
C-H	CO[C]1CCCCC1C(C)C + hydrogen atom, [H]	94.9
C-H	[CH2]OC1CCCCC1C(C)C + hydrogen atom, [H]	94.9
C-H	COC1CCCCC1[C](C)C + hydrogen atom, [H]	95.6
C-H	COC1CCCC[C]1C(C)C + hydrogen atom, [H]	97.8
C-H	COC1CCC[CH]C1C(C)C + hydrogen atom, [H]	98.4
C-H	COC1C[CH]CCC1C(C)C + hydrogen atom, [H]	98.8
C-H	COC1CC[CH]CC1C(C)C + hydrogen atom, [H]	99.1
C-H	COC1[CH]CCCC1C(C)C + hydrogen atom, [H]	99.4
C-H	[CH2]C(C)C1CCCCC1OC + hydrogen atom, [H]	100.9

## CC(=O)Oc1ccc(N)cn1

bond	radicals formed	enthalpy of homolysis (kcal/mol)
C-O	acetyl radical, C[C]=O + Nc1ccc([O])nc1	73.1
N-H	CC(=O)Oc1ccc([NH])cn1 + hydrogen atom, [H]	90.8
C-C	methyl radical, [CH3] + Nc1ccc(O[C]=O)nc1	92.4
C-H	[CH2]C(=O)Oc1ccc(N)cn1 + hydrogen atom, [H]	98.7
C-O	CC([O])=O + Nc1cc[c]nc1	98.8
C-N	CC(=O)Oc1cc[c]cn1 + amino radical, [NH2]	104.7
C-H	CC(=O)Oc1ccc(N)[c]n1 + hydrogen atom, [H]	107.7
C-H	CC(=O)Oc1c[c]c(N)cn1 + hydrogen atom, [H]	113.2
C-H	CC(=O)Oc1[c]cc(N)cn1 + hydrogen atom, [H]	114.2

## C#CN1CCC(C)CC1

bond	radicals formed	enthalpy of homolysis (kcal/mol)
C-C	C#CN1CC[CH]CC1 + methyl radical, [CH3]	89.8
C-H	C#CN1[CH]CC(C)CC1 + hydrogen atom, [H]	93.4
C-H	C#CN1CC[C](C)CC1 + hydrogen atom, [H]	97.6
C-H	C#CN1C[CH]C(C)CC1 + hydrogen atom, [H]	100.7
C-H	C#CN1CCC([CH2])CC1 + hydrogen atom, [H]	101.9
C-H	[C]#CN1CCC(C)CC1 + hydrogen atom, [H]	112.7
C-N	[C]#C + CC1CC[N]CC1	115.3